Isomers of C52 with a closed shell (machine-learned potential, ±17 kJ/mol), calculated:

| cage | pairs of pentagons that share an edge | roundness (shortest over longest axis) | energy above the lowest C52 cage with a closed shell (kJ/mol) |
| --- | --- | --- | --- |
| C52 no. 379 | 7 | 0.86 | 165 |
| C52 no. 280 | 9 | 0.75 | 430 |
| C52 no. 301 | 9 | 0.81 | 305 |
| C52 no. 395 | 8 | 0.73 | 357 |
| C52 no. 245 | 9 | 0.74 | 309 |
| C52 no. 336 | 8 | 0.72 | 289 |
| C52 no. 218 | 8 | 0.73 | 263 |
| C52 no. 198 | 11 | 0.66 | 567 |


Isomers of C58 with a closed shell (from a machine-learned potential, ±17 kJ/mol):

cage	pairs of pentagons that share an edge	roundness (shortest over longest axis)	energy above the lowest C58 cage with a closed shell (kJ/mol)
C58 no. 1176	6	0.82	176
C58 no. 429	8	0.75	301
C58 no. 805	7	0.69	306
C58 no. 842	7	0.72	307
C58 no. 597	7	0.77	309
C58 no. 420	8	0.75	330
C58 no. 456	8	0.70	363
C58 no. 628	8	0.80	366
C58 no. 389	8	0.70	394
C58 no. 281	8	0.65	404
C58 no. 885	8	0.76	405
C58 no. 168	9	0.67	434
C58 no. 752	9	0.68	455
C58 no. 499	9	0.69	489
C58 no. 852	8	0.67	499
C58 no. 175	10	0.67	539
C58 no. 221	10	0.59	579
C58 no. 138	10	0.63	608
C58 no. 848	10	0.60	780
C58 no. 28	13	0.50	869